Enthalpies of homolysis, computed (isolated molecules, 298.15 K, ±2 kJ/mol):

C[Si](C)(C)C(F)(F)C1CCNC1

| bond | radicals formed | enthalpy of homolysis (kJ/mol) |
| --- | --- | --- |
| C-Si | [CH3] + C[Si](C)C(F)(F)C1CCNC1 | 388 |
| C-Si | C[Si](C)C + F[C](F)C1CCNC1 | 368 |
| C-F | C[Si](C)(C)[C](F)C1CCNC1 + [F] | 478 |
| C-C | C[Si](C)(C)[C](F)F + [CH]1CCNC1 | 363 |
| C-H | [CH2][Si](C)(C)C(F)(F)C1CCNC1 + [H] | 422 |
| C-H | C[Si](C)(C)C(F)(F)[C]1CCNC1 + [H] | 406 |
| C-H | C[Si](C)(C)C(F)(F)C1[CH]CNC1 + [H] | 409 |
| C-H | C[Si](C)(C)C(F)(F)C1C[CH]NC1 + [H] | 386 |
| N-H | C[Si](C)(C)C(F)(F)C1CC[N]C1 + [H] | 391 |
| C-H | C[Si](C)(C)C(F)(F)C1[CH]NCC1 + [H] | 384 |

CC(=O)CC(C)(O)C#N

| bond | radicals formed | enthalpy of homolysis (kJ/mol) |
| --- | --- | --- |
| C-C | [CH3] + CC(O)(C#N)C[C]=O | 365 |
| C-C | C[C]=O + [CH2]C(C)(O)C#N | 365 |
| C-C | [CH2]C(C)=O + C[C](O)C#N | 308 |
| C-C | CC(=O)C[C](O)C#N + [CH3] | 329 |
| C-O | C[C](C#N)CC(C)=O + [OH] | 366 |
| C-C | C[C](O)CC(C)=O + [C]#N | 468 |
| C-H | [CH2]C(=O)CC(C)(O)C#N + [H] | 404 |
| C-H | CC(=O)[CH]C(C)(O)C#N + [H] | 402 |
| C-H | [CH2]C(O)(C#N)CC(C)=O + [H] | 437 |
| O-H | CC(=O)CC(C)([O])C#N + [H] | 468 |

N#CCC(=O)Nc1cccc(CN)c1

| bond | radicals formed | enthalpy of homolysis (kJ/mol) |
| --- | --- | --- |
| C-C | [C]#N + [CH2]C(=O)Nc1cccc(CN)c1 | 484 |
| C-C | [CH2]C#N + NCc1cccc(N[C]=O)c1 | 333 |
| C-N | N#CC[C]=O + [NH]c1cccc(CN)c1 | 366 |
| C-N | N#CCC([NH])=O + NCc1c[c]ccc1 | 475 |
| C-C | N#CCC(=O)Nc1c[c]ccc1 + [CH2]N | 401 |
| C-N | [CH2]c1cccc(NC(=O)CC#N)c1 + [NH2] | 308 |
| C-H | N#C[CH]C(=O)Nc1cccc(CN)c1 + [H] | 381 |
| N-H | N#CCC(=O)[N]c1cccc(CN)c1 + [H] | 407 |
| C-H | N#CCC(=O)Nc1[c]ccc(CN)c1 + [H] | 476 |
| C-H | N#CCC(=O)Nc1c[c]cc(CN)c1 + [H] | 471 |
| C-H | N#CCC(=O)Nc1cc[c]c(CN)c1 + [H] | 474 |
| C-H | N#CCC(=O)Nc1cccc([CH]N)c1 + [H] | 337 |
| N-H | N#CCC(=O)Nc1cccc(C[NH])c1 + [H] | 423 |
| C-H | N#CCC(=O)Nc1[c]c(CN)ccc1 + [H] | 473 |

c1ccc(Oc2ccc(-c3cccs3)cc2)cc1

| bond | radicals formed | enthalpy of homolysis (kJ/mol) |
| --- | --- | --- |
| C-O | [c]1ccccc1 + [O]c1ccc(-c2cccs2)cc1 | 322 |
| C-O | [O]c1ccccc1 + [c]1ccc(-c2cccs2)cc1 | 340 |
| C-C | [c]1ccc(Oc2ccccc2)cc1 + [c]1cccs1 | 520 |
| C-H | [c]1ccc(Oc2ccc(-c3cccs3)cc2)cc1 + [H] | 475 |
| C-H | [c]1cccc(Oc2ccc(-c3cccs3)cc2)c1 + [H] | 471 |
| C-H | [c]1ccccc1Oc1ccc(-c2cccs2)cc1 + [H] | 475 |
| C-H | [c]1cc(-c2cccs2)ccc1Oc1ccccc1 + [H] | 475 |
| C-H | [c]1cc(Oc2ccccc2)ccc1-c1cccs1 + [H] | 471 |
| C-H | [c]1ccsc1-c1ccc(Oc2ccccc2)cc1 + [H] | 482 |
| C-H | [c]1csc(-c2ccc(Oc3ccccc3)cc2)c1 + [H] | 483 |
| C-H | [c]1ccc(-c2ccc(Oc3ccccc3)cc2)s1 + [H] | 492 |

Sc1cccc(Cc2ccccc2)c1Cl

| bond | radicals formed | enthalpy of homolysis (kJ/mol) |
| --- | --- | --- |
| C-S | [SH] + Clc1[c]cccc1Cc1ccccc1 | 372 |
| C-C | Sc1ccc[c]c1Cl + [CH2]c1ccccc1 | 387 |
| C-C | [CH2]c1cccc(S)c1Cl + [c]1ccccc1 | 381 |
| C-Cl | Sc1[c]c(Cc2ccccc2)ccc1 + [Cl] | 407 |
| S-H | [S]c1cccc(Cc2ccccc2)c1Cl + [H] | 343 |
| C-H | Sc1[c]ccc(Cc2ccccc2)c1Cl + [H] | 475 |
| C-H | Sc1c[c]cc(Cc2ccccc2)c1Cl + [H] | 473 |
| C-H | Sc1cc[c]c(Cc2ccccc2)c1Cl + [H] | 474 |
| C-H | Sc1cccc([CH]c2ccccc2)c1Cl + [H] | 352 |
| C-H | Sc1cccc(Cc2[c]cccc2)c1Cl + [H] | 472 |
| C-H | Sc1cccc(Cc2c[c]ccc2)c1Cl + [H] | 471 |
| C-H | Sc1cccc(Cc2cc[c]cc2)c1Cl + [H] | 473 |

COCN(C)C(=O)CS(C)=O

| bond | radicals formed | enthalpy of homolysis (kJ/mol) |
| --- | --- | --- |
| C-O | [CH3] + CN(C[O])C(=O)CS(C)=O | 349 |
| C-O | C[O] + [CH2]N(C)C(=O)CS(C)=O | 344 |
| C-N | [CH2]OC + C[N]C(=O)CS(C)=O | 379 |
| C-N | COC[N]C(=O)CS(C)=O + [CH3] | 392 |
| C-N | C[N]COC + CS(=O)C[C]=O | 397 |
| C-C | COCN(C)[C]=O + [CH2]S(C)=O | 360 |
| C-S | [CH2]C(=O)N(C)COC + C[S]=O | 216 |
| C-S | COCN(C)C(=O)C[S]=O + [CH3] | 236 |
| C-H | [CH2]OCN(C)C(=O)CS(C)=O + [H] | 407 |
| C-H | CO[CH]N(C)C(=O)CS(C)=O + [H] | 398 |
| C-H | [CH2]N(COC)C(=O)CS(C)=O + [H] | 390 |
| C-H | COCN(C)C(=O)[CH]S(C)=O + [H] | 410 |
| C-H | [CH2]S(=O)CC(=O)N(C)COC + [H] | 428 |